Tautomeric equilibria, calculated (gas phase, 298.15 K, machine-learned potential, ±0.03 eV):

tautomer A	tautomer B	ΔH (A to B) (eV)	ΔG (A to B) (eV)
CS(=O)(=O)c1cccc(N=C(O)CC#N)c1	CS(=O)(=O)c1cccc(NC(=O)CC#N)c1	-0.520	-0.542
CS(=O)(=O)c1cccc(NC(O)=CC#N)c1	CS(=O)(=O)c1cccc(NC(=O)CC#N)c1	-0.661	-0.672